Conformers, computed (gas phase, atoms numbered as in the SMILES, hydrogens last, machine-learned potential, ±0.4 kJ/mol)

C#C[C@H](O)C[C@@]1(/N=N/c2ccccc2)CNN(C(=O)NN)[C@@H]1C#C:

conformer	shape	energy above the lowest (kJ/mol)
1	C2-C3-O4-H27 43°; C2-C3-C5-C6 -166°; C3-C5-C6-N7 169°; C5-C6-N7-N8 101°; N7-N8-C9-C10 -11°; hydrogen bond N16-H···O4 2.05 Å	0.0
2	C2-C3-O4-H27 63°; C2-C3-C5-C6 -162°; C3-C5-C6-N7 74°; C5-C6-N7-N8 -2°; N7-N8-C9-C10 -165°	9.3
3	C2-C3-O4-H27 46°; C2-C3-C5-C6 48°; C3-C5-C6-N7 -78°; C5-C6-N7-N8 -18°; N7-N8-C9-C10 -154°	11.4
4	C2-C3-O4-H27 46°; C2-C3-C5-C6 179°; C3-C5-C6-N7 -74°; C5-C6-N7-N8 -65°; N7-N8-C9-C10 -23°	13.8

C#C[C@H](O)C[N@]1[C@H]2C[C@H](N(O)C=C)C[C@H]21:

conformer	shape	energy above the lowest (kJ/mol)
1	C2-C3-O4-H18 -80°; C2-C3-C5-N6 68°; C3-C5-N6-C7 -101°; C8-C9-N10-O11 -66°; C9-N10-O11-H25 124°; hydrogen bond O4-H···N6 2.22 Å	0.0
2	C2-C3-O4-H18 -161°; C2-C3-C5-N6 177°; C3-C5-N6-C7 162°; C8-C9-N10-O11 -55°; C9-N10-O11-H25 -124°; hydrogen bond O4-H···N6 2.19 Å	3.0
3	C2-C3-O4-H18 178°; C2-C3-C5-N6 177°; C3-C5-N6-C7 -102°; C8-C9-N10-O11 -56°; C9-N10-O11-H25 -124°	8.4
4	C2-C3-O4-H18 -44°; C2-C3-C5-N6 -63°; C3-C5-N6-C7 165°; C8-C9-N10-O11 -55°; C9-N10-O11-H25 -123°	9.0
5	C2-C3-O4-H18 -44°; C2-C3-C5-N6 -63°; C3-C5-N6-C7 165°; C8-C9-N10-O11 -56°; C9-N10-O11-H25 -113°	14.9

C#C[C@H](O)C[N@@]1[C@H]2C[C@H](N(O)C=C)C[C@H]21:

conformer	shape	energy above the lowest (kJ/mol)
1	C2-C3-O4-H18 -80°; C2-C3-C5-N6 71°; C3-C5-N6-C7 179°; C8-C9-N10-O11 -55°; C9-N10-O11-H25 -125°; hydrogen bond O4-H···N6 2.16 Å	0.0
2	C2-C3-O4-H18 -79°; C2-C3-C5-N6 70°; C3-C5-N6-C7 178°; C8-C9-N10-O11 -179°; C9-N10-O11-H25 122°; hydrogen bond O4-H···N6 2.19 Å	5.0
3	C2-C3-O4-H18 -81°; C2-C3-C5-N6 71°; C3-C5-N6-C7 -180°; C8-C9-N10-O11 -56°; C9-N10-O11-H25 -114°; hydrogen bond O4-H···N6 2.16 Å	6.0
4	C2-C3-O4-H18 -169°; C2-C3-C5-N6 174°; C3-C5-N6-C7 137°; C8-C9-N10-O11 61°; C9-N10-O11-H25 -126°; hydrogen bond O4-H···N6 2.18 Å	7.9

C#C[C@H](O)CN[C@]12CCCC[C@]1(NO)SCS2:

conformer	shape	energy above the lowest (kJ/mol)
1	C2-C3-O4-H20 -77°; C2-C3-C5-N6 63°; C3-C5-N6-C7 -180°; C5-N6-C7-C8 -66°; C11-C12-N13-O14 -65°; N6 on C7 axial; S17 on C7 equatorial; N13 on C12 axial; S15 on C12 equatorial	0.0
2	C2-C3-O4-H20 178°; C2-C3-C5-N6 -63°; C3-C5-N6-C7 -174°; C5-N6-C7-C8 -60°; C11-C12-N13-O14 -66°; N6 on C7 axial; S17 on C7 equatorial; N13 on C12 axial; S15 on C12 equatorial	20.9
3	C2-C3-O4-H20 -47°; C2-C3-C5-N6 -175°; C3-C5-N6-C7 -153°; C5-N6-C7-C8 -62°; C11-C12-N13-O14 -67°	23.1
4	C2-C3-O4-H20 -81°; C2-C3-C5-N6 64°; C3-C5-N6-C7 158°; C5-N6-C7-C8 -171°; C11-C12-N13-O14 -67°; N6 on C7 axial; S17 on C7 equatorial; N13 on C12 axial; S15 on C12 equatorial; hydrogen bond O4-H···N6 2.25 Å	26.7
5	C2-C3-O4-H20 38°; C2-C3-C5-N6 -97°; C3-C5-N6-C7 84°; C5-N6-C7-C8 -83°; C11-C12-N13-O14 -64°; N6 on C7 axial; S17 on C7 equatorial; N13 on C12 axial; S15 on C12 equatorial	28.1

C#C[C@H](O)CN[C@]12CCCC[C@@]1(NO)SCS2:

conformer	shape	energy above the lowest (kJ/mol)
1	C2-C3-O4-H20 -163°; C2-C3-C5-N6 171°; C3-C5-N6-C7 108°; C5-N6-C7-C8 -62°; C11-C12-N13-O14 -63°; N6 on C7 axial; S17 on C7 equatorial; N13 on C12 equatorial; S15 on C12 axial; hydrogen bond O4-H···N6 2.18 Å; hydrogen bond N6-H···O14 1.96 Å	0.0
2	C2-C3-O4-H20 45°; C2-C3-C5-N6 61°; C3-C5-N6-C7 -146°; C5-N6-C7-C8 -61°; C11-C12-N13-O14 64°; N6 on C7 axial; S17 on C7 equatorial; N13 on C12 equatorial; S15 on C12 axial	0.8
3	C2-C3-O4-H20 -163°; C2-C3-C5-N6 174°; C3-C5-N6-C7 -163°; C5-N6-C7-C8 -62°; C11-C12-N13-O14 -79°; N6 on C7 equatorial; S17 on C7 axial; N13 on C12 axial; S15 on C12 equatorial; hydrogen bond O4-H···N6 2.14 Å; hydrogen bond N6-H···O14 2.22 Å	10.8
4	C2-C3-O4-H20 -72°; C2-C3-C5-N6 -177°; C3-C5-N6-C7 -133°; C5-N6-C7-C8 -148°; C11-C12-N13-O14 -61°; N6 on C7 equatorial; S17 on C7 axial; N13 on C12 axial; S15 on C12 equatorial; hydrogen bond N13-H···O4 2.17 Å	15.7
5	C2-C3-O4-H20 53°; C2-C3-C5-N6 -56°; C3-C5-N6-C7 -167°; C5-N6-C7-C8 -54°; C11-C12-N13-O14 -47°; N6 on C7 axial; S17 on C7 equatorial; N13 on C12 equatorial; S15 on C12 axial; hydrogen bond O14-H···N6 2.17 Å	16.5

C#C[C@H](O)CN[C@@]12CCCC[C@]1(NO)SCS2:

conformer	shape	energy above the lowest (kJ/mol)
1	C2-C3-O4-H20 -54°; C2-C3-C5-N6 51°; C3-C5-N6-C7 79°; C5-N6-C7-C8 41°; C11-C12-N13-O14 -67°; N6 on C7 equatorial; S17 on C7 axial; N13 on C12 axial; S15 on C12 equatorial	0.0
2	C2-C3-O4-H20 -80°; C2-C3-C5-N6 66°; C3-C5-N6-C7 167°; C5-N6-C7-C8 38°; C11-C12-N13-O14 -67°; N6 on C7 axial; S17 on C7 equatorial; N13 on C12 equatorial; S15 on C12 axial; hydrogen bond O4-H···N6 2.25 Å	3.4
3	C2-C3-O4-H20 -44°; C2-C3-C5-N6 -59°; C3-C5-N6-C7 -107°; C5-N6-C7-C8 59°; C11-C12-N13-O14 -160°; N6 on C7 equatorial; S17 on C7 axial; N13 on C12 axial; S15 on C12 equatorial; hydrogen bond O14-H···N6 2.13 Å	3.7
4	C2-C3-O4-H20 -158°; C2-C3-C5-N6 180°; C3-C5-N6-C7 -176°; C5-N6-C7-C8 57°; C11-C12-N13-O14 -60°; N6 on C7 equatorial; S17 on C7 axial; N13 on C12 axial; S15 on C12 equatorial; hydrogen bond O4-H···N6 2.25 Å	4.9
5	C2-C3-O4-H20 -75°; C2-C3-C5-N6 64°; C3-C5-N6-C7 164°; C5-N6-C7-C8 58°; C11-C12-N13-O14 -59°; hydrogen bond O4-H···N6 2.29 Å	18.0